**Tautomeric equilibria (calculated, isolated molecules, 298.15 K, ±0.016 to 0.04 eV)**

tautomer A: tautomer B; ΔH (A to B) (eV); ΔG (A to B) (eV)
OCCC(Cc1ccccc1)=NO: O=NC(CCO)Cc1ccccc1; 0.822; 0.796
O=C(O)CNc1cccc(S)c1: OC(O)C=NC1=CC=CC(=S)C1; 1.964; 1.963
O=C(O)CNc1cccc(S)c1: O=C(O)C=NC1=CCCC(=S)C1; 1.282; 1.311
O=C(O)CNc1cccc(S)c1: OC(O)=CNC1=CC=CC(=S)C1; 1.896; 1.907
O=C(O)CNc1cccc(S)c1: O=C(O)CN=C1C=CC=C(S)C1; 0.952; 0.954
CC(C)(C)c1cc(C=O)n[nH]1: CC(C)(C)C1=CC(=CO)N=N1; 0.979; 0.985
CC(C)(C)c1cc(C=O)n[nH]1: CC(C)(C)c1cc(C=O)[nH]n1; -0.017; -0.016
CC(C)(C)c1cc(C=O)n[nH]1: CC(C)(C)C1=CC(C=O)N=N1; 1.315; 1.294
ON=CC1CC(B(O)O)NCN1: O=NCC1CC(B(O)O)NCN1; 0.845; 0.836
C=Cc1ccc(N)s1: C=CC1=CCC(=N)S1; 0.331; 0.333
C=Cc1ccc(N)s1: CC=C1C=CC(=N)S1; 0.002; 0.000
CCOCN(C)c1cncc2ncc3[nH]cnc3c12: CCOCN(C)c1cncc2ncc3nc[nH]c3c12; -0.272; -0.264
CCOCN(C)c1cncc2ncc3[nH]cnc3c12: CCOCN(C)c1c[nH]cc2ncc3ncnc3c12; 0.636; 0.636
CCOCN(C)c1cncc2ncc3[nH]cnc3c12: CCOCN(C)c1cncc2[nH]cc3ncnc-3c12; 0.312; 0.319
O=C(CCl)Nc1cccc(C(F)(F)F)c1: OC(CCl)=Nc1cccc(C(F)(F)F)c1; 0.565; 0.583
O=C(CCl)Nc1cccc(C(F)(F)F)c1: OC(=CCl)Nc1cccc(C(F)(F)F)c1; 0.995; 0.999